## Tautomeric equilibria (computed, isolated molecules, 298.15 K, machine-learned potential, ±2 kJ/mol)

{"tautomer_a": "CC(C)(C)c1ns[nH]c1=NN", "tautomer_b": "CC(C)(C)c1nsnc1NN", "delta_h_a_to_b_kj_per_mol": -56.9, "delta_g_a_to_b_kj_per_mol": -57.4}
{"tautomer_a": "CC(C)(C)C1=C(N=N)NSN1", "tautomer_b": "CC(C)(C)c1nsnc1NN", "delta_h_a_to_b_kj_per_mol": -185.9, "delta_g_a_to_b_kj_per_mol": -187.3}
{"tautomer_a": "CON1CCC(=[N+]([O-])O)C1", "tautomer_b": "CON1CCC([N+](=O)[O-])C1", "delta_h_a_to_b_kj_per_mol": -48.8, "delta_g_a_to_b_kj_per_mol": -48.9}
{"tautomer_a": "COC(O)=C1CCCC(C(C)(C)C)O1", "tautomer_b": "COC(=O)C1CCCC(C(C)(C)C)O1", "delta_h_a_to_b_kj_per_mol": -113.8, "delta_g_a_to_b_kj_per_mol": -109.2}
{"tautomer_a": "CN=C(O)OCc1ccccc1", "tautomer_b": "CNC(=O)OCc1ccccc1", "delta_h_a_to_b_kj_per_mol": -81.5, "delta_g_a_to_b_kj_per_mol": -82.7}
{"tautomer_a": "C#Cc1cccc2c1NC(=O)C2", "tautomer_b": "C#Cc1cccc2cc(O)[nH]c12", "delta_h_a_to_b_kj_per_mol": 52.7, "delta_g_a_to_b_kj_per_mol": 52.2}
{"tautomer_a": "C#Cc1cccc2c1N=C(O)C2", "tautomer_b": "C#Cc1cccc2cc(O)[nH]c12", "delta_h_a_to_b_kj_per_mol": -2.4, "delta_g_a_to_b_kj_per_mol": -3.9}
{"tautomer_a": "C#CC1CCC(CC)=C1O", "tautomer_b": "C#CC1CCC(CC)C1=O", "delta_h_a_to_b_kj_per_mol": -35.7, "delta_g_a_to_b_kj_per_mol": -34.1}
{"tautomer_a": "C#CC1=C(O)C(CC)CC1", "tautomer_b": "C#CC1CCC(CC)C1=O", "delta_h_a_to_b_kj_per_mol": -12.7, "delta_g_a_to_b_kj_per_mol": -12.6}
{"tautomer_a": "O=CC1C=NC2=C1C=CC(=O)C2", "tautomer_b": "O=Cc1c[nH]c2cc(O)ccc12", "delta_h_a_to_b_kj_per_mol": -140.3, "delta_g_a_to_b_kj_per_mol": -135.2}
{"tautomer_a": "O=CC1=CN=C2CC(=O)CC=C12", "tautomer_b": "O=Cc1c[nH]c2cc(O)ccc12", "delta_h_a_to_b_kj_per_mol": -117.3, "delta_g_a_to_b_kj_per_mol": -114.1}
{"tautomer_a": "O=C1C=CC2C(=CO)C=NC2=C1", "tautomer_b": "O=Cc1c[nH]c2cc(O)ccc12", "delta_h_a_to_b_kj_per_mol": -162.8, "delta_g_a_to_b_kj_per_mol": -161.5}
{"tautomer_a": "O=CC1=CN=C2CC(O)=CC=C12", "tautomer_b": "O=Cc1c[nH]c2cc(O)ccc12", "delta_h_a_to_b_kj_per_mol": -122.8, "delta_g_a_to_b_kj_per_mol": -121.1}
{"tautomer_a": "C=CC(OC(=O)CC(=C)O)c1ccc(Cl)cc1", "tautomer_b": "C=CC(OC(=O)CC(C)=O)c1ccc(Cl)cc1", "delta_h_a_to_b_kj_per_mol": -43.8, "delta_g_a_to_b_kj_per_mol": -47.1}
{"tautomer_a": "C=CC(OC(=O)C=C(C)O)c1ccc(Cl)cc1", "tautomer_b": "C=CC(OC(=O)CC(C)=O)c1ccc(Cl)cc1", "delta_h_a_to_b_kj_per_mol": 8.2, "delta_g_a_to_b_kj_per_mol": 4.5}
{"tautomer_a": "C=CC(OC(O)=CC(=C)O)c1ccc(Cl)cc1", "tautomer_b": "C=CC(OC(=O)CC(C)=O)c1ccc(Cl)cc1", "delta_h_a_to_b_kj_per_mol": -127.2, "delta_g_a_to_b_kj_per_mol": -130.4}
{"tautomer_a": "C=CC(O)C(=O)OC=C(O)OC", "tautomer_b": "C=CC(O)C(=O)OCC(=O)OC", "delta_h_a_to_b_kj_per_mol": -116.2, "delta_g_a_to_b_kj_per_mol": -114.8}
{"tautomer_a": "C=CC(O)=C(O)OC=C(O)OC", "tautomer_b": "C=CC(O)C(=O)OCC(=O)OC", "delta_h_a_to_b_kj_per_mol": -202.2, "delta_g_a_to_b_kj_per_mol": -201.3}
{"tautomer_a": "C=CC(=O)C(O)OCC(=O)OC", "tautomer_b": "C=CC(O)C(=O)OCC(=O)OC", "delta_h_a_to_b_kj_per_mol": -46.0, "delta_g_a_to_b_kj_per_mol": -45.1}
{"tautomer_a": "C=CC(O)=C(O)OCC(=O)OC", "tautomer_b": "C=CC(O)C(=O)OCC(=O)OC", "delta_h_a_to_b_kj_per_mol": -78.4, "delta_g_a_to_b_kj_per_mol": -80.4}
{"tautomer_a": "C=CC(C=C)N=CC", "tautomer_b": "C=CNC(C=C)C=C", "delta_h_a_to_b_kj_per_mol": 23.7, "delta_g_a_to_b_kj_per_mol": 26.8}
{"tautomer_a": "CC(C=C(O)O)CCl", "tautomer_b": "CC(CCl)CC(=O)O", "delta_h_a_to_b_kj_per_mol": -103.4, "delta_g_a_to_b_kj_per_mol": -103.9}
{"tautomer_a": "N=C(O)c1cccc(S(N)(=O)=O)c1", "tautomer_b": "NC(=O)c1cccc(S(N)(=O)=O)c1", "delta_h_a_to_b_kj_per_mol": -49.0, "delta_g_a_to_b_kj_per_mol": -49.1}